## Tautomers (computed, isolated molecules, 298.15 K, ±2 kJ/mol)

| tautomer A | tautomer B | ΔH (A to B) (kJ/mol) | ΔG (A to B) (kJ/mol) |
| --- | --- | --- | --- |
| CC(=O)Oc1nccc(N)n1 | CC(=O)Oc1nc(=N)cc[nH]1 | 70 | 72 |
| CC(=O)Oc1nccc(N)n1 | C=C(O)Oc1nc(=N)cc[nH]1 | 154 | 158 |
| CC(=O)Oc1nccc(N)n1 | C=C(O)Oc1nccc(=N)[nH]1 | 138 | 142 |
| CC(=O)Oc1nccc(N)n1 | C=C(O)Oc1nccc(N)n1 | 84 | 88 |
| COc1nc(C2CC2)c[nH]1 | COc1ncc(C2CC2)[nH]1 | 6 | 5 |